Proton affinities, calculated (gas phase, 298.15 K, ±0.02 eV):

Clc1ncc(Cc2ccccc2)cn1

ion formed,atom,proton affinity (eV)
Clc1ncc(Cc2ccccc2)c[nH+]1,N,9.323

COC(=O)CNc1cccc(O)c1

ion formed,atom,proton affinity (eV)
COC(=O)C[NH2+]c1cccc(O)c1,N,9.526
COC(=[OH+])CNc1cccc(O)c1,O,8.993
COC(=O)CNc1cccc([OH2+])c1,O,7.989

CC(C)C(C#N)Cc1ccccc1

ion formed,atom,proton affinity (eV)
CC(C)C(C#[NH+])Cc1ccccc1,N,8.551

CS(=O)(=O)CNC(=O)NCC=O

ion formed,atom,proton affinity (eV)
CS(=O)(=O)CNC(=[OH+])NCC=O,O,9.322

CC(O)Br

ion formed,atom,proton affinity (eV)
CC([OH2+])Br,O,7.609

CC(C)c1csc(C(Br)N(c2cccc(C=O)n2)C(C)C)c1

ion formed,atom,proton affinity (eV)
CC(C)c1csc(C(Br)N(c2cccc(C=O)[nH+]2)C(C)C)c1,N,10.056
CC(C)c1csc(C(Br)[NH+](c2cccc(C=O)n2)C(C)C)c1,N,9.453
CC(C)c1csc(C(Br)N(c2cccc(C=[OH+])n2)C(C)C)c1,O,9.147

COCCCOP(=O)(OC)OC

ion formed,atom,proton affinity (eV)
COCCCOP(=[OH+])(OC)OC,O,9.860